Computed bond lengths and angles (isolated molecules, atoms numbered as in the SMILES, hydrogens last)

CO[C@@H]1CS[C@@](CS[C@]2(C(C)C)CC[C@H](CCO)C2)(S(C)(=O)=O)N1:

bond,length (Å)
C1-O2,1.417
O2-C3,1.394
C3-C4,1.525
C4-S5,1.806
S5-C6,1.851
C6-C7,1.529
C7-S8,1.812
S8-C9,1.841
C9-C10,1.545
C10-C11,1.525
C10-C12,1.530
C9-C13,1.549
C13-C14,1.525
C14-C15,1.528
C15-C16,1.521
C16-C17,1.520
C17-O18,1.424
C15-C19,1.533
C6-S20,1.826
S20-C21,1.771
S20=O22,1.435
S20=O23,1.434
C6-N24,1.433
N24-C3,1.471
C19-C9,1.553
C1-H25,1.092
C1-H26,1.092
C1-H27,1.086
C3-H28,1.091
C4-H29,1.089
C4-H30,1.087
C7-H31,1.087
C7-H32,1.090
C10-H33,1.096
C11-H34,1.087
C11-H35,1.090
C11-H36,1.091
C12-H37,1.091
C12-H38,1.089
C12-H39,1.090
C13-H40,1.091
C13-H41,1.090
C14-H42,1.094
C14-H43,1.090
C15-H44,1.097
C16-H45,1.097
C16-H46,1.094
C17-H47,1.090
C17-H48,1.093
O18-H49,0.959
C19-H50,1.088
C19-H51,1.090
C21-H52,1.088
C21-H53,1.085
C21-H54,1.086
N24-H55,1.022

angle,value (degrees)
C1-O2-C3,112.6
O2-C3-C4,108.8
O2-C3-N24,109.8
C4-C3-N24,107.9
C3-C4-S5,105.6
C4-S5-C6,92.0
S5-C6-C7,110.6
S5-C6-S20,106.0
S5-C6-N24,108.9
C7-C6-S20,108.5
C7-C6-N24,113.4
S20-C6-N24,109.1
C6-C7-S8,111.5
C7-S8-C9,101.3

CO[C@@H]1CS[C@](CS[C@@]2(C(C)C)CC[C@@H](CCO)C2)(S(C)(=O)=O)N1:

bond,length (Å)
C1-O2,1.419
O2-C3,1.415
C3-C4,1.517
C4-S5,1.819
S5-C6,1.821
C6-C7,1.530
C7-S8,1.812
S8-C9,1.835
C9-C10,1.545
C10-C11,1.525
C10-C12,1.530
C9-C13,1.550
C13-C14,1.526
C14-C15,1.528
C15-C16,1.520
C16-C17,1.512
C17-O18,1.422
C15-C19,1.532
C6-S20,1.879
S20-C21,1.769
S20=O22,1.440
S20=O23,1.439
C6-N24,1.437
N24-C3,1.436
C19-C9,1.552
C1-H25,1.091
C1-H26,1.086
C1-H27,1.094
C3-H28,1.095
C4-H29,1.086
C4-H30,1.086
C7-H31,1.089
C7-H32,1.089
C10-H33,1.095
C11-H34,1.090
C11-H35,1.088
C11-H36,1.092
C12-H37,1.090
C12-H38,1.091
C12-H39,1.088
C13-H40,1.090
C13-H41,1.091
C14-H42,1.090
C14-H43,1.093
C15-H44,1.097
C16-H45,1.092
C16-H46,1.093
C17-H47,1.096
C17-H48,1.094
O18-H49,0.958
C19-H50,1.090
C19-H51,1.090
C21-H52,1.084
C21-H53,1.085
C21-H54,1.089
N24-H55,1.013

angle,value (degrees)
C1-O2-C3,112.8
O2-C3-C4,107.5
O2-C3-N24,116.3
C4-C3-N24,105.1
C3-C4-S5,106.0
C4-S5-C6,93.0
S5-C6-C7,109.9
S5-C6-S20,110.5
S5-C6-N24,105.5
C7-C6-S20,107.4
C7-C6-N24,111.4
S20-C6-N24,112.1
C6-C7-S8,111.6
C7-S8-C9,101.2

CO[C@@H]1CS[C@@](OC)(C(=O)O[C@@H](OC(F)(F)F)c2ccncn2)S1:

bond,length (Å)
C1-O2,1.415
O2-C3,1.394
C3-C4,1.515
C4-S5,1.798
S5-C6,1.820
C6-O7,1.388
O7-C8,1.425
C6-C9,1.535
C9=O10,1.195
C9-O11,1.353
O11-C12,1.413
C12-O13,1.412
O13-C14,1.351
C14-F15,1.318
C14-F16,1.331
C14-F17,1.334
C12-C18,1.508
C18:C19,1.385
C19:C20,1.390
C20:N21,1.332
N21:C22,1.334
C22:N23,1.330
C6-S24,1.849
S24-C3,1.823
N23:C18,1.333
C1-H25,1.092
C1-H26,1.085
C1-H27,1.093
C3-H28,1.096
C4-H29,1.088
C4-H30,1.089
C8-H31,1.090
C8-H32,1.085
C8-H33,1.089
C12-H34,1.088
C19-H35,1.079
C20-H36,1.082
C22-H37,1.081

angle,value (degrees)
C1-O2-C3,113.0
O2-C3-C4,109.1
O2-C3-S24,114.4
C4-C3-S24,106.7
C3-C4-S5,108.5
C4-S5-C6,96.8
S5-C6-O7,110.9
S5-C6-C9,111.5
S5-C6-S24,109.2
O7-C6-C9,106.6
O7-C6-S24,114.9
C9-C6-S24,103.5
C6-O7-C8,115.9
C6-C9-O10,125.5

CO[C@@H]1CS[C@](OC)(C(=O)O[C@H](OC(F)(F)F)c2ccncn2)S1:

bond,length (Å)
C1-O2,1.415
O2-C3,1.391
C3-C4,1.515
C4-S5,1.802
S5-C6,1.815
C6-O7,1.402
O7-C8,1.420
C6-C9,1.531
C9=O10,1.197
C9-O11,1.347
O11-C12,1.419
C12-O13,1.407
O13-C14,1.352
C14-F15,1.317
C14-F16,1.332
C14-F17,1.333
C12-C18,1.508
C18:C19,1.385
C19:C20,1.389
C20:N21,1.333
N21:C22,1.334
C22:N23,1.331
C6-S24,1.841
S24-C3,1.825
N23:C18,1.332
C1-H25,1.094
C1-H26,1.085
C1-H27,1.092
C3-H28,1.097
C4-H29,1.088
C4-H30,1.089
C8-H31,1.091
C8-H32,1.090
C8-H33,1.085
C12-H34,1.088
C19-H35,1.080
C20-H36,1.082
C22-H37,1.081

angle,value (degrees)
C1-O2-C3,113.3
O2-C3-C4,108.6
O2-C3-S24,114.4
C4-C3-S24,107.0
C3-C4-S5,108.3
C4-S5-C6,95.7
S5-C6-O7,115.8
S5-C6-C9,108.4
S5-C6-S24,108.9
O7-C6-C9,102.7
O7-C6-S24,111.2
C9-C6-S24,109.6
C6-O7-C8,115.7
C6-C9-O10,125.8

CO[C@@H]1CS[C@@H]([Si](C)(C)C)[C@H](O)C[C@@H]1N(C)C:

bond,length (Å)
C1-O2,1.410
O2-C3,1.426
C3-C4,1.526
C4-S5,1.812
S5-C6,1.815
C6-Si7,1.907
Si7-C8,1.871
Si7-C9,1.869
Si7-C10,1.865
C6-C11,1.534
C11-O12,1.430
C11-C13,1.524
C13-C14,1.535
C14-N15,1.470
N15-C16,1.453
N15-C17,1.450
C14-C3,1.536
C1-H18,1.094
C1-H19,1.093
C1-H20,1.086
C3-H21,1.096
C4-H22,1.091
C4-H23,1.090
C6-H24,1.094
C8-H25,1.092
C8-H26,1.088
C8-H27,1.092
C9-H28,1.092
C9-H29,1.089
C9-H30,1.092
C10-H31,1.091
C10-H32,1.091
C10-H33,1.090
C11-H34,1.092
O12-H35,0.961
C13-H36,1.092
C13-H37,1.091
C14-H38,1.093
C16-H39,1.099
C16-H40,1.089
C16-H41,1.088
C17-H42,1.089
C17-H43,1.100
C17-H44,1.089

angle,value (degrees)
C1-O2-C3,112.9
O2-C3-C4,111.1
O2-C3-C14,110.1
C4-C3-C14,113.7
C3-C4-S5,117.4
C4-S5-C6,104.7
S5-C6-Si7,107.5
S5-C6-C11,109.7
Si7-C6-C11,113.7
C6-Si7-C8,111.4
C6-Si7-C9,108.2
C6-Si7-C10,108.6
C8-Si7-C9,107.1
C8-Si7-C10,110.9